Computed enthalpies of isomers of C6H7NO2S (isolated molecules, 298.15 K, from a machine-learned potential, ±1.9 kJ/mol)

isomer: relative enthalpy (kJ/mol)
COc1cscc1C(N)=O: 0
CCc1cscc1[N+](=O)[O-]: 270